# Bond strengths (calculated, gas phase, 298.15 K, ±0.02 eV)

## FCC1CC=CCC1

bond: radicals formed; bond dissociation enthalpy (eV)
C-F: [F] + [CH2]C1CC=CCC1; 4.906
C-C: [CH2]F + [CH]1CC=CCC1; 3.957
C-H: F[CH]C1CC=CCC1 + [H]; 4.327
C-H: FC[C]1CC=CCC1 + [H]; 4.227
C-H: FCC1[CH]C=CCC1 + [H]; 3.656
C-H: FCC1C[C]=CCC1 + [H]; 4.752
C-H: FCC1CC=[C]CC1 + [H]; 4.759
C-H: FCC1C[CH]C=CC1 + [H]; 3.645
C-H: FCC1[CH]CC=CC1 + [H]; 4.299

## N#CCC1C=CCCC1

C-C: [C]#N + [CH2]C1C=CCCC1; 5.303
C-C: [CH2]C#N + [CH]1C=CCCC1; 2.945
C-H: N#C[CH]C1C=CCCC1 + [H]; 4.070
C-H: N#CC[C]1C=CCCC1 + [H]; 3.616
C-H: N#CCC1[C]=CCCC1 + [H]; 4.758
C-H: N#CCC1C=[C]CCC1 + [H]; 4.743
C-H: N#CCC1C=C[CH]CC1 + [H]; 3.643
C-H: N#CCC1C=CC[CH]C1 + [H]; 4.279
C-H: N#CCC1[CH]CCC=C1 + [H]; 4.311

## NC(=O)C1C=CCCC1

C-N: [NH2] + O=[C]C1C=CCCC1; 4.269
C-C: N[C]=O + [CH]1C=CCCC1; 3.096
N-H: [NH]C(=O)C1C=CCCC1 + [H]; 4.900
C-H: NC(=O)[C]1C=CCCC1 + [H]; 3.466
C-H: NC(=O)C1[C]=CCCC1 + [H]; 4.723
C-H: NC(=O)C1C=[C]CCC1 + [H]; 4.730
C-H: NC(=O)C1C=C[CH]CC1 + [H]; 3.622
C-H: NC(=O)C1C=CC[CH]C1 + [H]; 4.280
C-H: NC(=O)C1[CH]CCC=C1 + [H]; 4.304